# Bond lengths and angles (calculated, isolated molecules, atoms numbered as in the SMILES, hydrogens last)

## N#CCC(=O)Cl

bond	length (Å)
N1#C2	1.155
C2-C3	1.459
C3-C4	1.513
C4=O5	1.180
C4-Cl6	1.773

angle	value (degrees)
N1-C2-C3	178.8
C2-C3-C4	112.4
C3-C4-O5	127.3
C3-C4-Cl6	110.6
O5-C4-Cl6	122.2

## N#CCCC(=O)Cl

bond	length (Å)
N1#C2	1.156
C2-C3	1.461
C3-C4	1.526
C4-C5	1.502
C5=O6	1.185
C5-Cl7	1.775

angle	value (degrees)
N1-C2-C3	178.7
C2-C3-C4	110.8
C3-C4-C5	110.7
C4-C5-O6	126.5
C4-C5-Cl7	112.3
O6-C5-Cl7	121.2

## O=C(Cl)CB(O)O

bond	length (Å)
O1=C2	1.192
C2-Cl3	1.777
C2-C4	1.495
C4-B5	1.590
B5-O6	1.353
B5-O7	1.359

angle	value (degrees)
O1-C2-Cl3	119.2
O1-C2-C4	127.3
Cl3-C2-C4	113.5
C2-C4-B5	115.7
C4-B5-O6	124.1
C4-B5-O7	115.9
O6-B5-O7	120.0

## O=C(Cl)CCCl

bond	length (Å)
O1=C2	1.185
C2-Cl3	1.780
C2-C4	1.502
C4-C5	1.514
C5-Cl6	1.781

angle	value (degrees)
O1-C2-Cl3	121.0
O1-C2-C4	126.7
Cl3-C2-C4	112.3
C2-C4-C5	110.8
C4-C5-Cl6	109.7